## Binding of pairs of molecules, calculated (isolated molecules, best geometry found, against the relaxed molecules far apart, ±0.1 kcal/mol)

| pair | energy gained on contact (kcal/mol) | closest contact |
| --- | --- | --- |
| N#C/C=C/CS with aniline, Nc1ccccc1 | 7.2 | H···N 2.50 Å |